Tautomers (computed, gas phase, 298.15 K, from a machine-learned potential, ±1.5 kJ/mol)

| tautomer A | tautomer B | ΔH (A to B) (kJ/mol) | ΔG (A to B) (kJ/mol) |
| --- | --- | --- | --- |
| CC(C)CCC=S | CC(C)CC=CS | -7.1 | -9.8 |
| O=c1cnc(O)c[nH]1 | Oc1cnc(O)cn1 | -22.3 | -19.6 |
| O=C1CNC(=O)C=N1 | Oc1cnc(O)cn1 | -42.8 | -36.6 |
| O=C1CN=C(O)C=N1 | Oc1cnc(O)cn1 | -74.5 | -70.0 |
| CN=c1[nH]o[nH]c1=NN | CNc1nonc1NN | -140.3 | -137.9 |
| CNc1no[nH]c1=NN | CNc1nonc1NN | -50.8 | -48.8 |
| CNC1=C(N=N)NON1 | CNc1nonc1NN | -181.9 | -181.5 |
| CN=c1[nH]onc1NN | CNc1nonc1NN | -76.1 | -73.6 |
| O=C1CC(Br)=NO1 | Oc1cc(Br)no1 | 20.2 | 20.7 |
| O=c1cc(Br)[nH]o1 | Oc1cc(Br)no1 | -1.1 | -1.6 |
| C=C(C)C(C)C=O | C=C(C)C(C)=CO | 17.8 | 20.7 |
| CC(C)NC(O)=NS | CC(C)NC(=O)NS | -55.4 | -56.4 |
| CC(C)N=C(O)NS | CC(C)NC(=O)NS | -78.3 | -79.9 |
| CN(C)C1NC1=CO | CN(C)C1NC1C=O | -90.1 | -87.3 |
| OCCC1C=C(O)N1 | O=C1CC(CCO)N1 | -128.7 | -130.6 |
| OCCC1CC(O)=N1 | O=C1CC(CCO)N1 | -57.9 | -60.6 |